## Proton affinities of COc1ccc(CC(=O)C=C(O)S)cc1, computed (gas phase, 298.15 K, machine-learned potential, ±3 kJ/mol)

ion formed: atom, proton affinity (kJ/mol)
COc1ccc(CC(=[OH+])C=C(O)S)cc1: O, 880.3
C[OH+]c1ccc(CC(=O)C=C(O)S)cc1: O, 792.3